**Computed electron affinities of radicals (gas phase, 298.15 K, machine-learned potential, ±0.8 kcal/mol)**

radical: anion; electron affinity (kcal/mol)
[CH2]C(=O)NC(SC1CCCCNCC1)C1(CN(C)C)CCCN1: [CH2-]C(=O)NC(SC1CCCCNCC1)C1(CN(C)C)CCCN1; 48.8
CC(=O)[N]C(SC1CCCCNCC1)C1(CN(C)C)CCCN1: CC(=O)[N-]C(SC1CCCCNCC1)C1(CN(C)C)CCCN1; 71.2
CC(=O)NC(SC1CCCC[N]CC1)C1(CN(C)C)CCCN1: CC(=O)NC(SC1CCCC[N-]CC1)C1(CN(C)C)CCCN1; 30.7
CC(=O)NC(SC1CCCCNCC1)C1(CN(C)C)CCC[N]1: CC(=O)NC(SC1CCCCNCC1)C1(CN(C)C)CCC[N-]1; 32.5
CC[N]C(=O)c1cccc(N)c1: CC[N-]C(=O)c1cccc(N)c1; 65.4
CCNC(=O)c1cccc([NH])c1: CCNC(=O)c1cccc([NH-])c1; 44.3